**Conformers, computed (gas phase, atoms numbered as in the SMILES, hydrogens last, ±0.4 kJ/mol)**

O=C(Cc1ccccc1)Nc1cccc(Br)c1

conformer,shape,relative energy (kJ/mol)
1,O1-C2-C3-C4 -180°; C2-C3-C4-C5 -89°; O1-C2-N10-C11 1°; C2-N10-C11-C12 0°,0.00
2,O1-C2-C3-C4 -169°; C2-C3-C4-C5 -90°; O1-C2-N10-C11 0°; C2-N10-C11-C12 2°,0.22
3,O1-C2-C3-C4 172°; C2-C3-C4-C5 -87°; O1-C2-N10-C11 0°; C2-N10-C11-C12 -178°,0.71

C[C@H]1OC[C@](N(C)C)(S(N)(=O)=O)S1

conformer,shape,relative energy (kJ/mol)
1,C4-C5-N6-C7 165°; C4-C5-S9-N10 61°; C5-S9-N10-H26 84°,0.00
2,C4-C5-N6-C7 -58°; C4-C5-S9-N10 -63°; C5-S9-N10-H26 61°,2.65
3,C4-C5-N6-C7 -179°; C4-C5-S9-N10 -156°; C5-S9-N10-H26 98°,6.27
4,C4-C5-N6-C7 -176°; C4-C5-S9-N10 -154°; C5-S9-N10-H26 -69°,7.10
5,C4-C5-N6-C7 164°; C4-C5-S9-N10 -69°; C5-S9-N10-H26 -112°,11.77

C[C@H]1OC[C@@](N(C)C)(S(N)(=O)=O)S1

conformer,shape,relative energy (kJ/mol)
1,C4-C5-N6-C7 56°; C4-C5-S9-N10 59°; C5-S9-N10-H26 64°,0.00
2,C4-C5-N6-C7 -171°; C4-C5-S9-N10 52°; C5-S9-N10-H26 94°,7.20
3,C4-C5-N6-C7 -174°; C4-C5-S9-N10 158°; C5-S9-N10-H26 -101°,10.99
4,C4-C5-N6-C7 -45°; C4-C5-S9-N10 58°; C5-S9-N10-H26 99°,13.54
5,C4-C5-N6-C7 -55°; C4-C5-S9-N10 156°; C5-S9-N10-H26 134°,14.82